Isomers (calculated, gas phase, 298.15 K):

C12H17NO2 (±0.2 kcal/mol):

| isomer | relative enthalpy (kcal/mol) |
| --- | --- |
| COC(=O)[C@@H]1CC[C@@H](C2CC2)C[C@H]1C#N | 0.0 |
| COC(=O)[C@@H]1CC[C@@H](C2CC2)C[C@@H]1C#N | 2.2 |
| COC(=O)[C@@H]1CC[C@H](C2CC2)C[C@@H]1C#N | 2.4 |

C8H15N3O2 (±0.2 kcal/mol):

| isomer | relative enthalpy (kcal/mol) |
| --- | --- |
| CC(=O)N[C@@H]1CCCN(/C=N/O)C1 | 0.0 |
| CC(=O)N[C@@H]1CCCN(/C=N\O)C1 | 1.8 |

C11H24N2OSi (±0.7 kcal/mol):

| isomer | relative enthalpy (kcal/mol) |
| --- | --- |
| CC(=O)N[C@@H]1CCCCN([Si](C)(C)C)C1 | 0.0 |
| C[C@@]1(C(N)=O)CCC[C@H](N)[C@H]1[Si](C)(C)C | 1.9 |
| C[Si](C)(C)[C@@H](O)[C@@H]1CN[C@H]2NCC[C@H]2C1 | 34.0 |
| C[Si](C)(C)[C@@]12C[C@H](NN)CCC[C@@H]1CO2 | 70.2 |

C4H7NO3S (±0.19 kcal/mol):

| isomer | relative enthalpy (kcal/mol) |
| --- | --- |
| C[S@@](=O)[C@@H]1N[C@H]1C(=O)O | 0.0 |
| C[S@@](=O)[C@H]1N[C@@H]1C(=O)O | 0.2 |
| C[S@@](=O)[C@H]1N[C@H]1C(=O)O | 3.9 |
| C[S@@](=O)[C@@H]1N[C@@H]1C(=O)O | 3.9 |